# Calculated conformers (isolated molecules, atoms numbered as in the SMILES, hydrogens last, from a machine-learned potential, ±0.004 eV)

## C(#C[C@H]1S[C@H]2CCOC[C@@H]2CC[C@@H]2CCCCN[C@H]21)c1nnsn1

| conformer | shape | ΔE (eV) |
| --- | --- | --- |
| 1 | S4 on C5 equatorial; C11 on C10 equatorial | 0.000 |
| 2 | differs in other angles | 0.066 |
| 3 | differs in other angles | 0.144 |
| 4 | differs in other angles | 0.201 |
| 5 | differs in other angles | 0.212 |

## C(#C[C@H]1S[C@@H]2CCOC[C@H]2CC[C@H]2CCCCN[C@H]21)c1nnsn1

| conformer | shape | ΔE (eV) |
| --- | --- | --- |
| 1 | S4 on C5 equatorial; C11 on C10 equatorial | 0.000 |
| 2 | S4 on C5 equatorial; C11 on C10 equatorial | 0.053 |
| 3 | differs in other angles | 0.113 |
| 4 | differs in other angles | 0.189 |
| 5 | differs in other angles | 0.215 |